**Proton affinities, computed (isolated molecules, 298.15 K, ±0.5 kcal/mol)**

COC(C)=NCC1CO1:

ion formed          atom  proton affinity (kcal/mol)
COC(C)=[NH+]CC1CO1  N     230.2

COC(C)=NCCC#N:

ion formed         atom  proton affinity (kcal/mol)
COC(C)=[NH+]CCC#N  N     225.9
COC(C)=NCCC#[NH+]  N     196.6
C[OH+]C(C)=NCCC#N  O     186.7

COC(C)=NCCF:

ion formed       atom  proton affinity (kcal/mol)
COC(C)=[NH+]CCF  N     228.2
C[OH+]C(C)=NCCF  O     190.0

COC(C)=NCCN:

ion formed        atom  proton affinity (kcal/mol)
COC(C)=[NH+]CCN   N     237.2
COC(C)=NCC[NH3+]  N     230.2

COC(C)=NCF:

ion formed      atom  proton affinity (kcal/mol)
COC(C)=[NH+]CF  N     221.6
C[OH+]C(C)=NCF  O     183.4

COC(C)=NCN:

ion formed       atom  proton affinity (kcal/mol)
COC(C)=[NH+]CN   N     232.0
COC(C)=NC[NH3+]  N     224.1